Fish of single atoms of B and N, B7N7, computed

Start (Å):
N (2.63, 0.67, 0.01); B (1.45, 1.15, -0.06); N (0.20, 1.72, -0.10); B (-0.91, 1.15, -0.04); B (-1.86, 0.27, -0.08); B (-2.81, -0.58, -0.04); B (-3.78, -1.39, -0.01); N (-3.72, -0.03, 0.05); N (-3.63, 1.38, 0.11); B (-2.86, 0.68, -0.02); N (-0.74, -1.26, 0.01); B (0.26, -1.70, 0.13); N (1.27, -1.17, -0.04); N (2.60, -0.58, -0.04)

Relaxed: B7N7
Energy released: 917 kcal/mol, ±2%

Heated to 2200 K, 1.5 ps at each temperature: B7N3 and 2 N2 (nitrogen)

* * *

Spiral of single atoms of F, F28

Start (Å):
F (-1.30, 0.06, 0.11); F (-0.99, -1.21, 0.01); F (0.21, -1.81, -0.05); F (1.25, -1.53, -0.02); F (2.24, -0.60, -0.05); F (2.39, 0.41, -0.02); F (2.02, 1.58, 0.01); F (1.21, 2.55, 0.02); F (0.02, 2.84, 0.04); F (-1.13, 2.83, 0.01); F (-2.24, 2.26, -0.04); F (-3.10, 1.42, -0.02); F (-3.50, 0.25, -0.10); F (-3.51, -0.92, 0.02); F (-3.22, -2.19, 0.06); F (-2.29, -3.14, -0.04); F (-1.38, -3.76, -0.04); F (-0.12, -4.22, 0.04); F (1.00, -4.23, 0.05); F (2.19, -3.78, 0.00); F (3.15, -3.09, 0.10); F (4.08, -2.21, 0.07); F (4.56, -1.07, 0.03); F (4.81, 0.17, -0.00); F (4.81, 1.33, -0.02); F (4.23, 2.56, 0.03); F (3.51, 3.57, 0.05); F (2.70, 4.54, -0.03)

Relaxed: 13 F2 (fluorine) and 2 F
Energy released: 13796 kJ/mol, ±2%

Relaxed positions (Å):
F (-2.31, 0.48, -0.05); F (-2.38, -0.92, -0.22); F (0.14, -2.09, -0.46); F (1.39, -2.75, -0.42); F (4.07, -1.55, -1.05); F (3.24, -0.42, -1.20); F (1.39, 1.70, -1.15); F (2.28, 2.65, -0.59); F (0.10, 4.23, 0.28); F (-1.05, 5.01, 0.56); F (-3.20, 3.18, 0.38); F (-4.53, 2.68, 0.34); F (-5.26, -0.03, 0.10); F (-5.76, -1.35, 0.06); F (-6.59, -4.11, 0.41); F (-3.73, -3.83, -0.21); F (-2.35, -3.71, -0.52); F (-0.22, -4.99, 0.83); F (1.05, -5.59, 1.00); F (3.54, -4.39, 0.39); F (4.89, -4.03, 0.24); F (7.49, -2.89, 0.27); F (6.79, -1.67, 0.11); F (5.35, 0.85, 0.13); F (6.49, 1.38, 0.77); F (5.03, 3.88, 0.69); F (3.96, 4.70, 0.26); F (1.75, 6.17, -0.73)

* * *

Table of single atoms of Si, Si22

Start (Å):
Si -4.22 -2.83 0.06
Si -2.23 -2.93 -0.01
Si -0.22 -2.91 -0.01
Si 1.83 -2.83 0.02
Si 3.89 -2.96 0.08
Si 4.40 -1.27 -0.02
Si 4.38 0.94 -0.03
Si 4.46 2.86 0.10
Si 2.28 2.89 -0.02
Si 0.22 2.89 -0.15
Si -1.86 2.89 0.08
Si -3.92 2.92 0.10
Si -4.31 1.32 0.04
Si -4.45 -0.78 -0.07
Si -4.42 -2.90 -2.17
Si -4.40 -2.95 -4.35
Si -4.36 2.98 -2.30
Si -4.46 2.87 -4.43
Si 4.38 -2.90 -2.21
Si 4.43 -2.94 -4.42
Si 4.42 2.89 -2.20
Si 4.33 2.86 -4.32

Relaxed: Si22
Energy released: 33.5 eV, ±2%

* * *

Wheel of single atoms of Al and O, Al12O14

Start (Å):
O 5.44 -0.02 -0.01
O 4.04 3.45 -0.13
Al 2.73 4.76 0.01
O 0.88 5.20 -0.06
Al -0.97 5.20 -0.05
O -2.76 4.64 -0.01
Al -4.01 3.44 0.01
O -4.77 1.86 -0.04
Al -5.43 -0.01 0.05
O -4.83 -1.70 0.00
Al -3.98 -3.38 0.01
O -2.65 -4.48 0.01
Al -0.87 -5.11 -0.05
O 0.93 -5.07 0.01
Al 2.63 -4.69 0.10
O 4.01 -3.29 -0.07
Al 4.89 -1.73 -0.04
O -3.60 0.12 0.01
Al -1.83 0.03 -0.06
O -0.07 0.08 0.07
Al 1.70 0.10 -0.05
O 3.56 0.08 -0.04
Al -0.05 -3.65 -0.02
O -0.03 -1.71 -0.02
Al 0.14 1.76 -0.05
O -0.03 3.58 0.02

Relaxed: Al12O14
Energy released: 41.4 eV, ±2%

Relaxed positions (Å):
O (5.51, -2.27, 1.82); O (0.77, 3.47, 2.61); Al (-0.68, 3.82, 1.86); O (-2.30, 3.64, 1.45); Al (-1.85, 2.96, -0.13); O (-2.64, 3.56, -1.51); Al (-3.97, 2.98, -2.36); O (-4.26, 1.33, -2.02); Al (-3.26, 0.32, -1.15); O (-3.20, -1.34, -1.06); Al (-2.02, -2.36, -0.34); O (-2.46, -3.76, 0.47); Al (-3.00, -5.14, 1.29); O (1.64, -2.97, -1.90); Al (3.18, -3.66, -1.88); O (4.22, -3.27, -0.61); Al (4.24, -2.16, 0.65); O (-1.96, 1.11, -0.25); Al (-0.67, 0.02, 0.39); O (0.47, 0.73, 1.49); Al (2.00, 0.28, 0.47); O (3.07, -0.99, 0.80); Al (0.39, -2.05, -1.27); O (0.73, -0.42, -0.71); Al (1.24, 2.43, 1.25); O (-0.12, 3.19, 0.25)